# Conformers of CN[C@H]1CCO[C@H](C)[C@@H](CN)C1, computed (gas phase, atoms numbered as in the SMILES, hydrogens last, from a machine-learned potential, ±0.4 kJ/mol)

conformer: shape | ΔE (kJ/mol)
1: C1-N2-C3-C4 154°; C7-C9-C10-N11 61°; C9-C10-N11-H29 -174° | 0.00
2: C1-N2-C3-C4 78°; C7-C9-C10-N11 -180°; C9-C10-N11-H29 -75° | 2.01
3: C1-N2-C3-C4 60°; C7-C9-C10-N11 59°; C9-C10-N11-H29 -176°; hydrogen bond N11-H···N2 2.27 Å | 2.30
4: C1-N2-C3-C4 168°; C7-C9-C10-N11 57°; C9-C10-N11-H29 -171° | 2.82
5: C1-N2-C3-C4 155°; C7-C9-C10-N11 61°; C9-C10-N11-H29 -78° | 3.13